Bond dissociation enthalpies, computed (gas phase, 298.15 K, machine-learned potential, ±0.6 kcal/mol):

CS(=O)(=O)C1CC(C#N)CO1:

bond,radicals formed,bond dissociation enthalpy (kcal/mol)
C-C,CS(=O)(=O)C1C[CH]CO1 + [C]#N,116.9
C-H,[CH2]S(=O)(=O)C1CC(C#N)CO1 + [H],104.8
C-H,CS(=O)(=O)C1[CH]C(C#N)CO1 + [H],100.4
C-H,CS(=O)(=O)C1CC(C#N)[CH]O1 + [H],96.5
C-H,CS(=O)(=O)[C]1CC(C#N)CO1 + [H],96.2
C-H,CS(=O)(=O)C1C[C](C#N)CO1 + [H],90.8
C-S,[CH3] + N#CC1COC([S](=O)=O)C1,71.5
C-S,C[S](=O)=O + N#CC1C[CH]OC1,67.4

CC(C)(C)c1ccc2nc(CN)[nH]c2c1:

bond,radicals formed,bond dissociation enthalpy (kcal/mol)
C-H,CC(C)(C)c1c[c]c2nc(CN)[nH]c2c1 + [H],114.0
C-H,CC(C)(C)c1[c]c2[nH]c(CN)nc2cc1 + [H],112.1
C-H,CC(C)(C)c1[c]cc2nc(CN)[nH]c2c1 + [H],111.5
C-C,CC(C)(C)c1ccc2n[c][nH]c2c1 + [CH2]N,103.2
C-H,[CH2]C(C)(C)c1ccc2nc(CN)[nH]c2c1 + [H],102.0
N-H,CC(C)(C)c1ccc2nc(C[NH])[nH]c2c1 + [H],100.4
N-H,CC(C)(C)c1ccc2c(c1)[N]C(CN)=N2 + [H],99.0
C-C,C[C](C)C + NCc1nc2cc[c]cc2[nH]1,98.4
C-H,CC(C)(C)c1ccc2nc([CH]N)[nH]c2c1 + [H],83.7
C-C,[CH3] + C[C](C)c1ccc2nc(CN)[nH]c2c1,76.0
C-N,[CH2]c1nc2ccc(C(C)(C)C)cc2[nH]1 + [NH2],75.3